## Computed bond strengths (gas phase, 298.15 K, from a machine-learned potential, ±0.5 kcal/mol)

### C=C(C)C=C=CCc1ccc(Cl)cc1

bond: radicals formed, bond dissociation enthalpy (kcal/mol)
C-C: C=[C]C=C=CCc1ccc(Cl)cc1 + [CH3], 101.8
C-C: C=[C]C + [CH]=C=CCc1ccc(Cl)cc1, 92.5
C-C: [CH]=C=CC(=C)C + [CH2]c1ccc(Cl)cc1, 61.0
C-C: [CH2]C=C=CC(=C)C + Clc1cc[c]cc1, 90.9
C-Cl: C=C(C)C=C=CCc1cc[c]cc1 + [Cl], 97.1
C-H: [CH]=C(C)C=C=CCc1ccc(Cl)cc1 + [H], 112.7
C-H: [CH2]C(=C)C=C=CCc1ccc(Cl)cc1 + [H], 89.9
C-H: C=C(C)[C]=C=CCc1ccc(Cl)cc1 + [H], 87.1
C-H: C=C(C)C=C=[C]Cc1ccc(Cl)cc1 + [H], 82.2
C-H: C=C(C)C=C=C[CH]c1ccc(Cl)cc1 + [H], 79.3
C-H: C=C(C)C=C=CCc1[c]cc(Cl)cc1 + [H], 112.8
C-H: C=C(C)C=C=CCc1c[c]c(Cl)cc1 + [H], 114.3

### C=C(C)C=C=CCc1ccccc1

C-C: C=[C]C=C=CCc1ccccc1 + [CH3], 101.9
C-C: C=[C]C + [CH]=C=CCc1ccccc1, 92.5
C-C: [CH]=C=CC(=C)C + [CH2]c1ccccc1, 61.3
C-C: [CH2]C=C=CC(=C)C + [c]1ccccc1, 90.2
C-H: [CH]=C(C)C=C=CCc1ccccc1 + [H], 112.7
C-H: [CH2]C(=C)C=C=CCc1ccccc1 + [H], 90.0
C-H: C=C(C)[C]=C=CCc1ccccc1 + [H], 87.2
C-H: C=C(C)C=C=[C]Cc1ccccc1 + [H], 82.1
C-H: C=C(C)C=C=C[CH]c1ccccc1 + [H], 79.5
C-H: C=C(C)C=C=CCc1[c]cccc1 + [H], 112.5
C-H: C=C(C)C=C=CCc1c[c]ccc1 + [H], 112.5
C-H: C=C(C)C=C=CCc1cc[c]cc1 + [H], 112.9

### C=C(C)CC=C=CS(C)=O

C-C: C=[C]CC=C=CS(C)=O + [CH3], 100.4
C-C: C=[C]C + [CH2]C=C=CS(C)=O, 85.8
C-C: [CH2]C(=C)C + [CH]=C=CS(C)=O, 67.1
C-S: [CH]=C=CCC(=C)C + C[S]=O, 42.6
C-S: C=C(C)CC=C=C[S]=O + [CH3], 51.8
C-H: [CH]=C(C)CC=C=CS(C)=O + [H], 112.2
C-H: [CH2]C(=C)CC=C=CS(C)=O + [H], 88.5
C-H: C=C(C)[CH]C=C=CS(C)=O + [H], 80.1
C-H: C=C(C)C[C]=C=CS(C)=O + [H], 87.5
C-H: C=C(C)CC=C=[C]S(C)=O + [H], 93.1
C-H: [CH2]S(=O)C=C=CCC(=C)C + [H], 101.6

### C=C(C)CC=C=C[SiH3]

C-C: C=[C]CC=C=C[SiH3] + [CH3], 100.8
C-C: C=[C]C + [CH2]C=C=C[SiH3], 86.1
C-C: [CH2]C(=C)C + [CH]=C=C[SiH3], 67.4
C-Si: [CH]=C=CCC(=C)C + [SiH3], 78.8
C-H: [CH]=C(C)CC=C=C[SiH3] + [H], 112.1
C-H: [CH2]C(=C)CC=C=C[SiH3] + [H], 89.1
C-H: C=C(C)[CH]C=C=C[SiH3] + [H], 79.9
C-H: C=C(C)C[C]=C=C[SiH3] + [H], 88.8
C-H: C=C(C)CC=C=[C][SiH3] + [H], 83.3
Si-H: C=C(C)CC=C=C[SiH2] + [H], 90.5